Computed tautomeric equilibria (isolated molecules, 298.15 K, ±0.02 eV):

tautomer A: tautomer B | ΔH (A to B) (eV) | ΔG (A to B) (eV) | B at equilibrium (%)
- CC(=O)c1coc(C#N)n1: C=C(O)c1coc(C#N)n1 | 0.443 | 0.472 | <1
- CC(=O)c1coc(C(C)(C)C)n1: C=C(O)c1coc(C(C)(C)C)n1 | 0.470 | 0.504 | <1
- CC(=O)c1coc(C(C)C)n1: C=C(O)c1coc(C(C)C)n1 | 0.481 | 0.513 | <1
- CC(=O)c1coc(C(C)C)n1: CC(=O)C1=COC(=C(C)C)N1 | 0.989 | 0.942 | <1
- CC(=O)c1coc(C(C)C)n1: C=C(O)C1=COC(=C(C)C)N1 | 1.559 | 1.555 | <1
- CC(=O)c1coc(C2CC2)n1: C=C(O)c1coc(C2CC2)n1 | 0.469 | 0.499 | <1
- CC(=O)c1coc(C=O)n1: C=C(O)c1coc(C=O)n1 | 0.457 | 0.484 | <1